Computed electron affinities of radicals (gas phase, 298.15 K, ±1.9 kJ/mol):

| radical | anion | electron affinity (kJ/mol) |
| --- | --- | --- |
| CC(=O)CC([NH])CF | CC(=O)CC([NH-])CF | 141 |
| CC(=O)[CH]C(N)CF | CC(=O)[CH-]C(N)CF | 200 |
| [CH2]C(=O)CC(N)CF | [CH2-]C(=O)CC(N)CF | 206 |
| CC(C)C(CNc1nnon1)=N[O] | CC(C)C(CNc1nnon1)=N[O-] | 227 |
| CSC1=N[N]C(c2ccccc2)=C1 | CSc1cc(-c2ccccc2)[n-]n1 | 275 |